**Calculated bond strengths (gas phase, 298.15 K, ±2 kJ/mol)**

**OCCCOCCCO**

bond	radicals formed	bond dissociation enthalpy (kJ/mol)
C-C	[CH2]O + [CH2]COCCCO	367.9
C-O	[CH2]CCO + [O]CCCO	368.5
C-C	[CH2]CO + [CH2]OCCCO	369.6
C-H	O[CH]CCOCCCO + hydrogen atom, [H]	389.4
C-O	hydroxyl radical, [OH] + [CH2]CCOCCCO	396.1
C-H	OCC[CH]OCCCO + hydrogen atom, [H]	400.5
C-H	OC[CH]COCCCO + hydrogen atom, [H]	420.4
O-H	[O]CCCOCCCO + hydrogen atom, [H]	445.8

**NNc1nccnn1**

bond	radicals formed	bond dissociation enthalpy (kJ/mol)
N-N	amino radical, [NH2] + [NH]c1nccnn1	280.6
N-H	N[N]c1nccnn1 + hydrogen atom, [H]	331.2
N-H	[NH]Nc1nccnn1 + hydrogen atom, [H]	343.4
C-N	[NH]N + [c]1nccnn1	385.5
C-H	NNc1n[c]cnn1 + hydrogen atom, [H]	439.3
C-H	NNc1nc[c]nn1 + hydrogen atom, [H]	461.9

**Nc1cc(C(=O)Nc2ccccn2)ccn1**

bond	radicals formed	bond dissociation enthalpy (kJ/mol)
C-N	Nc1cc([C]=O)ccn1 + [NH]c1ccccn1	371.0
N-H	[NH]c1cc(C(=O)Nc2ccccn2)ccn1 + hydrogen atom, [H]	404.6
C-C	Nc1c[c]ccn1 + O=[C]Nc1ccccn1	420.1
N-H	Nc1cc(C(=O)[N]c2ccccn2)ccn1 + hydrogen atom, [H]	434.6
C-N	amino radical, [NH2] + O=C(Nc1ccccn1)c1c[c]ncc1	443.7
C-H	Nc1cc(C(=O)Nc2ccccn2)c[c]n1 + hydrogen atom, [H]	450.8
C-H	Nc1cc(C(=O)Nc2ccc[c]n2)ccn1 + hydrogen atom, [H]	452.2
C-N	[NH]C(=O)c1ccnc(N)c1 + [c]1ccccn1	462.9
C-H	Nc1[c]c(C(=O)Nc2ccccn2)ccn1 + hydrogen atom, [H]	467.2
C-H	Nc1cc(C(=O)Nc2c[c]ccn2)ccn1 + hydrogen atom, [H]	470.3
C-H	Nc1cc(C(=O)Nc2ccccn2)[c]cn1 + hydrogen atom, [H]	472.5
C-H	Nc1cc(C(=O)Nc2[c]cccn2)ccn1 + hydrogen atom, [H]	477.9
C-H	Nc1cc(C(=O)Nc2cc[c]cn2)ccn1 + hydrogen atom, [H]	478.6

**O=CCC=CCCc1ccccc1**

bond	radicals formed	bond dissociation enthalpy (kJ/mol)
C-C	[CH2]C=CCC=O + benzyl radical, [CH2]c1ccccc1	268.4
C-C	formyl radical, [CH]=O + [CH2]C=CCCc1ccccc1	291.5
C-H	O=C[CH]C=CCCc1ccccc1 + hydrogen atom, [H]	334.9
C-H	O=CCC=C[CH]Cc1ccccc1 + hydrogen atom, [H]	361.4
C-H	O=CCC=CC[CH]c1ccccc1 + hydrogen atom, [H]	374.5
C-H	O=[C]CC=CCCc1ccccc1 + hydrogen atom, [H]	374.7
C-C	[CH2]C=O + [CH]=CCCc1ccccc1	396.8
C-C	[CH]=CCC=O + [CH2]Cc1ccccc1	429.9
C-C	[CH2]CC=CCC=O + phenyl radical, [c]1ccccc1	437.6
C-H	O=CCC=[C]CCc1ccccc1 + hydrogen atom, [H]	452.2
C-H	O=CC[C]=CCCc1ccccc1 + hydrogen atom, [H]	454.7
C-H	O=CCC=CCCc1[c]cccc1 + hydrogen atom, [H]	470.1
C-H	O=CCC=CCCc1c[c]ccc1 + hydrogen atom, [H]	470.3
C-H	O=CCC=CCCc1cc[c]cc1 + hydrogen atom, [H]	472.2

**CC(C)(C)CNCC#N**

bond	radicals formed	bond dissociation enthalpy (kJ/mol)
C-N	CC(C)(C)C[NH] + [CH2]C#N	310.9
C-C	tert-butyl radical, C[C](C)C + [CH2]NCC#N	341.0
C-H	CC(C)(C)CN[CH]C#N + hydrogen atom, [H]	346.5
C-N	[CH2]C(C)(C)C + N#CC[NH]	361.5
C-C	methyl radical, [CH3] + C[C](C)CNCC#N	364.0
C-H	CC(C)(C)[CH]NCC#N + hydrogen atom, [H]	393.9
N-H	CC(C)(C)C[N]CC#N + hydrogen atom, [H]	401.7
C-H	[CH2]C(C)(C)CNCC#N + hydrogen atom, [H]	425.3
C-C	[CH2]NCC(C)(C)C + [C]#N	469.5

**C=Cc1cccc(OP(=O)(O)O)c1**

bond	radicals formed	bond dissociation enthalpy (kJ/mol)
O-P	C=Cc1cccc([O])c1 + O=[P](O)O	385.1
C-H	C=[C]c1cccc(OP(=O)(O)O)c1 + hydrogen atom, [H]	434.1
C-O	C=Cc1c[c]ccc1 + [O]P(=O)(O)O	446.8
C-H	[CH]=Cc1cccc(OP(=O)(O)O)c1 + hydrogen atom, [H]	466.6
C-H	C=Cc1c[c]cc(OP(=O)(O)O)c1 + hydrogen atom, [H]	473.0
C-H	C=Cc1[c]ccc(OP(=O)(O)O)c1 + hydrogen atom, [H]	475.7
C-H	C=Cc1[c]c(OP(=O)(O)O)ccc1 + hydrogen atom, [H]	478.3
C-H	C=Cc1cc[c]c(OP(=O)(O)O)c1 + hydrogen atom, [H]	483.0
C-C	vinyl radical, [CH]=C + O=P(O)(O)Oc1c[c]ccc1	486.9
O-H	C=Cc1cccc(OP([O])(=O)O)c1 + hydrogen atom, [H]	486.9
O-P	C=Cc1cccc(O[P](=O)O)c1 + hydroxyl radical, [OH]	522.3

**CCC1CCN(C(C)(C)C)CC1**

bond	radicals formed	bond dissociation enthalpy (kJ/mol)
C-N	CCC1CC[N]CC1 + tert-butyl radical, C[C](C)C	316.5
C-C	CCC1CCN([C](C)C)CC1 + methyl radical, [CH3]	337.8
C-C	ethyl radical, [CH2]C + CC(C)(C)N1CC[CH]CC1	368.8
C-C	methyl radical, [CH3] + [CH2]C1CCN(C(C)(C)C)CC1	373.5
C-H	CCC1C[CH]N(C(C)(C)C)CC1 + hydrogen atom, [H]	381.9
C-H	CC[C]1CCN(C(C)(C)C)CC1 + hydrogen atom, [H]	408.4
C-H	C[CH]C1CCN(C(C)(C)C)CC1 + hydrogen atom, [H]	413.1
C-H	CCC1[CH]CN(C(C)(C)C)CC1 + hydrogen atom, [H]	420.0
C-H	[CH2]CC1CCN(C(C)(C)C)CC1 + hydrogen atom, [H]	422.2
C-H	[CH2]C(C)(C)N1CCC(CC)CC1 + hydrogen atom, [H]	427.4